Acidities (calculated, gas phase, 298.15 K, from a machine-learned potential, ±0.7 kcal/mol)

Cc1ccc(COc2ccccc2CN)nc1Oc1ccccc1:

ion formed: atom | deprotonation enthalpy (kcal/mol)
Cc1ccc(COc2ccccc2C[NH-])nc1Oc1ccccc1: N | 385.4

Cc1ccc(CS(C)(=O)=O)c(NN)c1N(C)C:

Cc1ccc([CH-]S(C)(=O)=O)c(NN)c1N(C)C: C | 352.4
Cc1ccc(CS(C)(=O)=O)c([N-]N)c1N(C)C: N | 352.9
[CH2-]S(=O)(=O)Cc1ccc(C)c(N(C)C)c1NN: C | 361.1
Cc1ccc(CS(C)(=O)=O)c(N[NH-])c1N(C)C: N | 366.0

Cc1ccc(CSC2Cc3cccnc32)c(C)c1CN:

Cc1ccc(CSC2Cc3cccnc32)c(C)c1C[NH-]: N | 385.2